Tautomeric equilibria, calculated (isolated molecules, 298.15 K, machine-learned potential, ±0.5 kcal/mol)

tautomer A: tautomer B | ΔH (A to B) (kcal/mol) | ΔG (A to B) (kcal/mol)
O=NCCCC1CSCSC1F: ON=CCCC1CSCSC1F | -16.6 | -15.7
O=NCCOc1ncncn1: ON=CCOc1ncncn1 | -14.6 | -14.5
O=NCC=C1C=CCC(O)=C1: ON=CCc1cccc(O)c1 | -39.0 | -38.9
O=C1CCC=C(C=C=NO)C1: ON=CCc1cccc(O)c1 | -35.5 | -34.6
ONC=Cc1cccc(O)c1: ON=CCc1cccc(O)c1 | -10.8 | -10.8
O=NCC=C1C=C(O)C=CC1: ON=CCc1cccc(O)c1 | -43.3 | -42.8